Conformers (calculated, isolated molecules, atoms numbered as in the SMILES, hydrogens last, ±0.4 kJ/mol)

**O=S(=O)(N[C@@]12CCCCCC[C@H]1OCOC2)c1ccccn1**

conformer,shape,ΔE (kJ/mol)
1,O1-S2-N4-C5 -31°; S2-N4-C5-C6 71°; O1-S2-C17-C18 -11°; N4 on C5 axial; C6 on C5 equatorial; C11 on C12 equatorial,0.0
2,O1-S2-N4-C5 139°; S2-N4-C5-C6 45°; O1-S2-C17-C18 -15°; N4 on C5 axial; C6 on C5 equatorial; C11 on C12 equatorial,0.1
3,O1-S2-N4-C5 159°; S2-N4-C5-C6 40°; O1-S2-C17-C18 -111°; N4 on C5 axial; C6 on C5 equatorial; C11 on C12 equatorial,0.5
4,O1-S2-N4-C5 -44°; S2-N4-C5-C6 27°; O1-S2-C17-C18 -127°; N4 on C5 axial; C6 on C5 equatorial; C11 on C12 equatorial,2.3
5,O1-S2-N4-C5 -44°; S2-N4-C5-C6 137°; O1-S2-C17-C18 -6°; N4 on C5 axial; C6 on C5 equatorial; C11 on C12 equatorial,8.8

**C[S@@](=O)/C(=C/C1CCC1)C1CC1**

conformer,shape,ΔE (kJ/mol)
1,C1-S2-C4-C5 -117°; C4-C5-C6-C7 -132°; S2-C4-C10-C11 122°,0.0
2,C1-S2-C4-C5 -118°; C4-C5-C6-C7 -144°; S2-C4-C10-C11 125°,4.0
3,C1-S2-C4-C5 -117°; C4-C5-C6-C7 -169°; S2-C4-C10-C11 46°,5.6
4,C1-S2-C4-C5 129°; C4-C5-C6-C7 138°; S2-C4-C10-C11 -123°,6.9